# Computed bond strengths (isolated molecules, 298.15 K, some bonds left out, ±0.5 kcal/mol)

## COC1OCCC1NO

bond	radicals formed	bond dissociation enthalpy (kcal/mol)
C-O	[CH3] (methyl radical) + [O]C1OCCC1NO	83.0
C-O	C[O] (methoxy radical) + ONC1[CH]OCC1	88.8
C-N	COC1[CH]CCO1 + [NH]O	71.0
N-O	COC1OCCC1[NH] + [OH] (hydroxyl radical)	64.1
C-H	[CH2]OC1OCCC1NO + [H] (hydrogen atom)	97.4
C-H	CO[C]1OCCC1NO + [H] (hydrogen atom)	96.7
C-H	COC1O[CH]CC1NO + [H] (hydrogen atom)	95.2
C-H	COC1OC[CH]C1NO + [H] (hydrogen atom)	99.2
C-H	COC1OCC[C]1NO + [H] (hydrogen atom)	95.9
N-H	COC1OCCC1[N]O + [H] (hydrogen atom)	82.4
O-H	COC1OCCC1N[O] + [H] (hydrogen atom)	76.1

## COC1OCCO1

bond	radicals formed	bond dissociation enthalpy (kcal/mol)
C-O	[CH3] (methyl radical) + [O]C1OCCO1	88.3
C-O	C[O] (methoxy radical) + [CH]1OCCO1	92.6
C-H	[CH2]OC1OCCO1 + [H] (hydrogen atom)	97.5
C-H	CO[C]1OCCO1 + [H] (hydrogen atom)	97.8
C-H	COC1O[CH]CO1 + [H] (hydrogen atom)	95.8

## COC1OCOCC1F

bond	radicals formed	bond dissociation enthalpy (kcal/mol)
C-O	[CH3] (methyl radical) + [O]C1OCOCC1F	85.4
C-H	[CH2]OC1OCOCC1F + [H] (hydrogen atom)	97.6
C-H	CO[C]1OCOCC1F + [H] (hydrogen atom)	95.9
C-H	COC1O[CH]OCC1F + [H] (hydrogen atom)	96.7
C-H	COC1OCO[CH]C1F + [H] (hydrogen atom)	96.3
C-H	COC1OCOC[C]1F + [H] (hydrogen atom)	102.1